**Calculated vibrations of CO[C@@]1(CO[C@@H]2C[C@@H]3S[C@H](C#N)[C@@H](NN)[C@@H]32)CN(CN)[C@H]1C(=O)O, C14H23N5O4S (isolated molecules, harmonic)**

Frequencies (harmonic, cm-1): 10, 30, 33, 39, 52, 64, 88, 99, 127, 130, 141, 150, 158, 183, 194, 197, 201, 215, 237, 255, 294, 305, 316, 329, 344, 355, 359, 375, 402, 419, 435, 455, 489, 511, 532, 542, 560, 602, 629, 640, 690, 695, 744, 761, 777, 785, 812, 851, 882, 884, 896, 911, 915, 921, 937, 952, 958, 972, 1009, 1014, 1021, 1046, 1056, 1080, 1086, 1091, 1105, 1133, 1136, 1145, 1152, 1157, 1160, 1172, 1190, 1192, 1201, 1212, 1229, 1238, 1246, 1257, 1265, 1275, 1279, 1281, 1296, 1298, 1310, 1313, 1332, 1339, 1350, 1362, 1383, 1399, 1406, 1414, 1434, 1472, 1485, 1490, 1497, 1502, 1510, 1510, 1518, 1525, 1670, 1673, 1809, 2284, 2985, 2993, 3001, 3008, 3022, 3031, 3045, 3067, 3078, 3078, 3083, 3090, 3102, 3119, 3129, 3142, 3164, 3440, 3458, 3481, 3509, 3590, 3599
Zero-point energy: 244.5 kcal/mol
Entropy at 298.15 K (vibrations below 60 cm^-1 counted as 60): 684.6 J/(mol K)
Rotational constants (GHz): 0.406, 0.119, 0.117